Bond dissociation enthalpy by substituent (computed, gas phase, 298.15 K, ±2 kJ/mol)

substituent: molecule; product; bond dissociation enthalpy (kJ/mol)
methoxy: COCC(O)CCN; COCC([O])CCN + [H]; 448
hydroxy: NCCC(O)CO; NCCC([O])CO + [H]; 453
methylthio: CSCC(O)CCN; CSCC([O])CCN + [H]; 456
hydroxymethyl: NCCC(O)CCO; NCCC([O])CCO + [H]; 451
chloro: NCCC(O)CCl; NCCC([O])CCl + [H]; 457

H: CNC(=O)NCN(C)C; C[N]C(=O)NCN(C)C + [H]; 422
ethynyl: C#CCNC(=O)NCN(C)C; C#CC[N]C(=O)NCN(C)C + [H]; 439
acetamido: CC(=O)NCNC(=O)NCN(C)C; CC(=O)NC[N]C(=O)NCN(C)C + [H]; 443
dimethylamino: CN(C)CNC(=O)NCN(C)C; CN(C)C[N]C(=O)NCN(C)C + [H]; 441
chloro: CN(C)CNC(=O)NCCl; CN(C)CNC(=O)[N]CCl + [H]; 446

methylthio: CSc1nccc(C(C)(C)C)n1; CSc1nc[c]c(C(C)(C)C)n1 + [H]; 477
methoxycarbonyl: COC(=O)c1nccc(C(C)(C)C)n1; COC(=O)c1nc[c]c(C(C)(C)C)n1 + [H]; 475
cyano: CC(C)(C)c1ccnc(C#N)n1; CC(C)(C)c1[c]cnc(C#N)n1 + [H]; 476
acetyl: CC(=O)c1nccc(C(C)(C)C)n1; CC(=O)c1nc[c]c(C(C)(C)C)n1 + [H]; 474
H: CC(C)(C)c1ccncn1; CC(C)(C)c1[c]cncn1 + [H]; 472